Computed positions (bohr), molecules relaxed and distorted. Atoms in the order of the SMILES, hydrogens last

C=C/C=C(\C(=O)CN)[S@@](C)=O:

Relaxed:
{"atoms": ["C", "C", "C", "C", "C", "O", "C", "N", "S", "C", "O", "H", "H", "H", "H", "H", "H", "H", "H", "H", "H", "H"],
 "positions": [[-7.017, -1.588, -1.032], [-4.5, -1.705, -0.782], [-3.07, 0.478, 0.049], [-0.551, 0.609, 0.372], [1.26, -1.49, -0.057], [0.939, -3.044, -1.714], [3.503, -1.685, 1.708], [5.441, -3.267, 0.612], [0.642, 3.56, 1.566], [2.391, 4.372, -1.239], [-1.526, 5.321, 1.681], [-8.037, 0.138, -0.627], [-8.098, -3.201, -1.656], [-3.488, -3.42, -1.228], [-4.124, 2.18, 0.504], [2.713, -2.372, 3.503], [4.241, 0.201, 2.113], [4.612, -4.642, -0.428], [6.515, -4.083, 1.955], [1.057, 4.476, -2.8], [3.845, 2.96, -1.604], [3.25, 6.204, -0.889]]}

0.0538 hartree higher:
{"atoms": ["C", "C", "C", "C", "C", "O", "C", "N", "S", "C", "O", "H", "H", "H", "H", "H", "H", "H", "H", "H", "H", "H"],
 "positions": [[-6.917, -1.358, -1.011], [-4.522, -1.597, -0.849], [-3.082, 0.524, -0.019], [-0.444, 0.597, 0.344], [1.18, -1.456, -0.122], [0.992, -3.062, -1.693], [3.609, -1.657, 1.65], [5.567, -3.257, 0.581], [0.635, 3.498, 1.563], [2.425, 4.287, -1.313], [-1.622, 5.324, 1.773], [-8.058, 0.165, -0.765], [-8.092, -3.274, -1.71], [-3.591, -3.512, -1.283], [-4.145, 2.217, 0.444], [2.719, -2.42, 3.434], [4.261, 0.208, 2.127], [4.568, -4.555, -0.448], [6.548, -4.045, 1.861], [1.115, 4.54, -2.712], [3.923, 2.897, -1.526], [3.197, 6.161, -0.915]]}

CC(=O)[C@@H]1CCN1:

Relaxed:
{"atoms": ["C", "C", "O", "C", "C", "C", "N", "H", "H", "H", "H", "H", "H", "H", "H", "H"],
 "positions": [[-1.611, -3.96, 0.443], [-1.557, -1.195, 1.11], [-2.114, -0.42, 3.193], [-0.765, 0.592, -0.979], [2.15, 0.726, -1.251], [1.951, 3.206, 0.256], [-0.802, 3.276, -0.28], [0.117, -4.507, -0.535], [-1.86, -5.092, 2.134], [-3.179, -4.306, -0.85], [-1.814, 0.126, -2.694], [3.238, -0.803, -0.414], [2.732, 1.009, -3.199], [2.987, 4.825, -0.473], [2.389, 2.945, 2.253], [-1.865, 3.579, 1.283]]}

0.0153 hartree higher:
{"atoms": ["C", "C", "O", "C", "C", "C", "N", "H", "H", "H", "H", "H", "H", "H", "H", "H"],
 "positions": [[-1.591, -3.948, 0.424], [-1.595, -1.164, 1.121], [-2.115, -0.358, 3.21], [-0.816, 0.595, -0.941], [2.187, 0.771, -1.295], [2.004, 3.176, 0.311], [-0.737, 3.274, -0.373], [0.161, -4.532, -0.536], [-1.837, -5.175, 2.181], [-3.122, -4.266, -0.87], [-1.855, 0.066, -2.758], [3.204, -0.721, -0.427], [2.749, 0.948, -3.245], [2.928, 4.794, -0.399], [2.388, 2.932, 2.22], [-1.883, 3.602, 1.301]]}

O=C/C=N\C(=O)Cc1cccs1:

0.0426 hartree higher:
{"atoms": ["O", "C", "C", "N", "C", "O", "C", "C", "C", "C", "C", "S", "H", "H", "H", "H", "H", "H", "H"],
 "positions": [[5.331, -1.559, 1.369], [3.409, -2.043, 0.159], [1.487, -3.868, 1.15], [-0.518, -4.455, 0.213], [-1.445, -3.259, -1.879], [-1.056, -3.855, -4.02], [-3.35, -0.941, -1.281], [-1.689, 1.362, -0.572], [-1.157, 2.006, 1.681], [0.562, 4.215, 1.827], [0.935, 5.071, -0.564], [-0.468, 3.313, -2.715], [2.864, -0.892, -1.494], [2.087, -4.859, 2.893], [-4.551, -1.586, 0.192], [-4.462, -0.506, -3.084], [-1.83, 0.91, 3.521], [1.24, 4.964, 3.561], [2.187, 6.646, -1.016]]}

Relaxed:
{"atoms": ["O", "C", "C", "N", "C", "O", "C", "C", "C", "C", "C", "S", "H", "H", "H", "H", "H", "H", "H"],
 "positions": [[5.42, -1.651, 1.241], [3.426, -2.01, 0.189], [1.583, -3.905, 1.199], [-0.572, -4.38, 0.259], [-1.499, -3.174, -1.916], [-1.012, -3.897, -4.02], [-3.297, -1.003, -1.34], [-1.805, 1.271, -0.554], [-1.104, 1.968, 1.837], [0.515, 4.115, 1.868], [1.018, 4.994, -0.504], [-0.471, 3.235, -2.775], [2.875, -0.98, -1.534], [2.195, -4.92, 2.876], [-4.567, -1.551, 0.183], [-4.389, -0.646, -3.045], [-1.734, 0.98, 3.507], [1.264, 4.959, 3.563], [2.161, 6.591, -1.036]]}

N#CC[C@H]1CC[C@@H](C2CC2)CC1:

0.0195 hartree higher:
{"atoms": ["N", "C", "C", "C", "C", "C", "C", "C", "C", "C", "C", "C", "H", "H", "H", "H", "H", "H", "H", "H", "H", "H", "H", "H", "H", "H", "H", "H", "H"],
 "positions": [[6.176, -5.347, -4.222], [4.13, -4.931, -3.462], [1.648, -4.451, -2.473], [1.653, -3.58, 0.361], [3.21, -1.188, 0.703], [1.914, 1.133, -0.285], [-0.744, 1.459, 0.726], [-1.983, 3.681, -0.335], [-4.057, 4.982, 1.245], [-1.579, 6.263, 0.789], [-2.336, -1.015, 0.338], [-1.004, -3.23, 1.354], [0.72, -2.975, -3.65], [0.521, -6.252, -2.612], [2.593, -5.202, 1.341], [3.485, -1.025, 2.699], [5.068, -1.428, -0.025], [1.8, 0.978, -2.404], [2.978, 2.8, 0.027], [-0.492, 1.666, 2.823], [-2.304, 3.668, -2.35], [-5.717, 5.814, 0.278], [-4.476, 4.197, 3.05], [-0.289, 6.24, 2.548], [-1.471, 7.917, -0.427], [-2.543, -1.19, -1.734], [-4.223, -0.734, 1.181], [-0.883, -3.138, 3.444], [-2.159, -4.985, 0.898]]}

Relaxed:
{"atoms": ["N", "C", "C", "C", "C", "C", "C", "C", "C", "C", "C", "C", "H", "H", "H", "H", "H", "H", "H", "H", "H", "H", "H", "H", "H", "H", "H", "H", "H"],
 "positions": [[6.179, -5.343, -4.186], [4.157, -4.962, -3.448], [1.631, -4.459, -2.453], [1.702, -3.648, 0.336], [3.236, -1.23, 0.735], [1.917, 1.102, -0.333], [-0.739, 1.415, 0.751], [-2.035, 3.721, -0.296], [-4.063, 4.991, 1.226], [-1.538, 6.256, 0.873], [-2.293, -0.972, 0.29], [-0.985, -3.314, 1.353], [0.758, -3.015, -3.631], [0.504, -6.173, -2.657], [2.612, -5.18, 1.379], [3.5, -0.97, 2.767], [5.115, -1.443, -0.086], [1.79, 0.975, -2.393], [3.037, 2.786, 0.072], [-0.563, 1.669, 2.802], [-2.31, 3.702, -2.327], [-5.672, 5.778, 0.25], [-4.475, 4.207, 3.066], [-0.276, 6.306, 2.48], [-1.447, 7.891, -0.341], [-2.606, -1.183, -1.745], [-4.159, -0.763, 1.142], [-0.874, -3.132, 3.408], [-2.104, -5.005, 0.967]]}

N=C(Br)CC1CC1:

Relaxed:
{"atoms": ["N", "C", "Br", "C", "C", "C", "C", "H", "H", "H", "H", "H", "H", "H", "H"],
 "positions": [[2.875, 1.318, -3.917], [2.959, 0.886, -1.592], [5.744, -0.935, -0.021], [0.962, 1.66, 0.255], [-0.406, -0.581, 1.368], [-2.406, -1.852, -0.187], [-3.136, -0.285, 2.071], [4.385, 0.626, -4.878], [1.832, 2.783, 1.748], [-0.363, 2.85, -0.781], [0.728, -1.783, 2.568], [-2.774, -1.079, -2.04], [-2.59, -3.878, -0.048], [-4.004, 1.528, 1.723], [-3.806, -1.256, 3.735]]}

0.2693 hartree higher:
{"atoms": ["N", "C", "Br", "C", "C", "C", "C", "H", "H", "H", "H", "H", "H", "H", "H"],
 "positions": [[2.718, 1.377, -3.849], [2.643, 0.886, -1.988], [5.568, -0.762, -0.01], [1.062, 1.804, 0.169], [-0.49, -0.615, 1.254], [-2.449, -1.962, -0.214], [-3.242, -0.36, 2.353], [4.472, 0.312, -5.085], [1.86, 2.839, 1.8], [-0.62, 2.572, -0.507], [0.772, -1.858, 2.77], [-2.665, -0.868, -1.895], [-2.14, -3.779, -0.52], [-3.511, 1.255, 1.541], [-3.671, -1.133, 3.808]]}

C#CC/C=C\S[C@@H](C=C)CN:

Relaxed:
{"atoms": ["C", "C", "C", "C", "C", "S", "C", "C", "C", "C", "N", "H", "H", "H", "H", "H", "H", "H", "H", "H", "H", "H", "H", "H"],
 "positions": [[2.085, -10.253, -0.196], [0.741, -8.426, -0.39], [-0.862, -6.192, -0.667], [0.376, -4.168, -2.228], [0.084, -1.689, -1.838], [-1.874, -0.413, 0.502], [-0.354, 2.648, 0.974], [-0.49, 4.203, -1.372], [1.524, 5.065, -2.618], [-1.718, 3.922, 3.193], [-0.608, 6.295, 4.014], [3.265, -11.866, -0.016], [-1.33, -5.437, 1.196], [-2.649, -6.763, -1.535], [1.551, -4.777, -3.786], [1.0, -0.327, -3.059], [1.614, 2.306, 1.493], [-2.38, 4.62, -2.05], [3.42, 4.65, -1.976], [1.324, 6.198, -4.305], [-1.748, 2.625, 4.792], [-3.681, 4.264, 2.658], [-0.463, 7.508, 2.543], [1.166, 6.008, 4.667]]}

0.0095 hartree higher:
{"atoms": ["C", "C", "C", "C", "C", "S", "C", "C", "C", "C", "N", "H", "H", "H", "H", "H", "H", "H", "H", "H", "H", "H", "H", "H"],
 "positions": [[2.085, -10.253, -0.196], [0.741, -8.426, -0.39], [-0.862, -6.192, -0.667], [0.376, -4.168, -2.228], [0.084, -1.689, -1.838], [-1.874, -0.413, 0.502], [-0.354, 2.648, 0.974], [-0.49, 4.203, -1.372], [1.524, 5.065, -2.618], [-1.718, 3.922, 3.193], [-0.784, 6.323, 3.948], [3.265, -11.866, -0.016], [-1.33, -5.437, 1.196], [-2.649, -6.763, -1.535], [1.551, -4.777, -3.786], [1.0, -0.327, -3.059], [1.614, 2.306, 1.493], [-2.38, 4.62, -2.05], [3.42, 4.65, -1.976], [1.324, 6.198, -4.305], [-1.748, 2.625, 4.792], [-3.681, 4.264, 2.658], [-0.463, 7.508, 2.543], [1.166, 6.008, 4.667]]}

C=C[C@@H](C)C[C@@H](C=C)[S@](C)=O:

Relaxed:
{"atoms": ["C", "C", "C", "C", "C", "C", "C", "C", "S", "C", "O", "H", "H", "H", "H", "H", "H", "H", "H", "H", "H", "H", "H", "H", "H", "H", "H"],
 "positions": [[-0.083, 1.937, -5.849], [-0.72, -0.125, -4.554], [-2.103, -0.116, -2.083], [-4.568, -1.6, -2.3], [-0.459, -1.253, 0.02], [1.906, 0.277, 0.582], [1.597, 2.604, 2.148], [-0.557, 3.426, 3.162], [4.342, -1.769, 1.978], [2.786, -2.439, 4.919], [6.53, -0.133, 2.598], [0.909, 1.815, -7.629], [-0.546, 3.805, -5.153], [-0.226, -1.975, -5.299], [-2.537, 1.843, -1.596], [-5.6, -1.58, -0.517], [-4.184, -3.567, -2.792], [-5.78, -0.806, -3.762], [0.088, -3.167, -0.549], [-1.592, -1.451, 1.734], [2.828, 0.794, -1.196], [3.333, 3.638, 2.485], [-0.588, 5.125, 4.295], [-2.34, 2.466, 2.888], [1.107, -3.577, 4.577], [2.313, -0.673, 5.858], [4.14, -3.505, 6.037]]}

0.0260 hartree higher:
{"atoms": ["C", "C", "C", "C", "C", "C", "C", "C", "S", "C", "O", "H", "H", "H", "H", "H", "H", "H", "H", "H", "H", "H", "H", "H", "H", "H", "H"],
 "positions": [[-0.069, 1.961, -5.846], [-0.729, -0.149, -4.571], [-2.019, -0.096, -2.133], [-4.514, -1.588, -2.273], [-0.459, -1.22, -0.003], [1.907, 0.271, 0.503], [1.54, 2.581, 2.128], [-0.508, 3.379, 3.119], [4.378, -1.728, 1.973], [2.716, -2.383, 4.916], [6.568, -0.068, 2.58], [0.893, 1.75, -7.563], [-0.458, 3.786, -5.126], [-0.219, -1.991, -5.325], [-2.555, 1.797, -1.609], [-5.635, -1.508, -0.577], [-4.226, -3.63, -2.81], [-5.715, -0.819, -3.801], [0.055, -3.2, -0.569], [-1.689, -1.526, 1.813], [2.843, 0.748, -1.17], [3.431, 3.643, 2.498], [-0.619, 5.199, 4.267], [-2.366, 2.46, 2.956], [1.151, -3.519, 4.521], [2.281, -0.662, 5.879], [4.123, -3.544, 6.067]]}